Calculated reaction enthalpies from bond strengths (gas phase, 298.15 K, bond dissociation enthalpies in kJ/mol, ±2 kJ/mol)

FC1CCCC1Br + C (methane) → CBr (bromomethane) + FC1CCCC1 (fluorocyclopentane); broken Br-C in FC1CCCC1Br 289.4, C-H in C (methane) 438.0; formed Br-C in CBr (bromomethane) 293.5, C-H in FC1CCCC1 (fluorocyclopentane) 406.9; ΔH 727.4 - 700.4 = 27.0 kJ/mol

CC(=O)OC=CCC(N)=O + CCl (chloromethane) → C (methane) + CC(=O)OC=CC(Cl)C(N)=O; broken H-C in CC(=O)OC=CCC(N)=O 339.4, C-Cl in CCl (chloromethane) 349.7; formed H-C in C (methane) 438.0, C-Cl in CC(=O)OC=CC(Cl)C(N)=O 263.0; ΔH 689.1 - 701.0 = -11.9 kJ/mol